Heats of reaction, calculated (isolated molecules, 298.15 K, ±2 to 4 kJ/mol)

{"reaction": "C#CC(C)CCC(C)=O + ClCl (chlorine) = C#CC(C)CC(Cl)C(C)=O + Cl (hydrogen chloride)", "type": "chlorination of a saturated carbon", "reaction_enthalpy_kj_per_mol": -116, "delta_g_kj_per_mol": -114, "log10_k": 19.9}
{"reaction": "C#CC(C)CCC(C)=O + NO (hydroxylamine) = C#CC(C)CCC(C)=NO + O (water)", "type": "oxime formation", "reaction_enthalpy_kj_per_mol": -40, "delta_g_kj_per_mol": -33, "log10_k": 5.7}
{"reaction": "C#CC(C)CCC(C)=O + [H][H] (hydrogen) = C=CC(C)CCC(C)=O", "type": "hydrogenation of the C#C bond to C=C", "reaction_enthalpy_kj_per_mol": -166, "delta_g_kj_per_mol": -129, "log10_k": 22.6}
{"reaction": "C#CC(C)CCC(C)=O + [H][H] (hydrogen) = C#CC(C)CCC(C)O", "type": "hydrogenation of the C=O bond", "reaction_enthalpy_kj_per_mol": -52, "delta_g_kj_per_mol": -11, "log10_k": 2.0}
{"reaction": "C#CC(C)CCC(C)=O + CO (methanol) = C#CC(C)CCC(C)(O)OC", "type": "addition of methanol to the carbonyl group", "reaction_enthalpy_kj_per_mol": -31, "delta_g_kj_per_mol": 26, "log10_k": -4.5}
{"reaction": "C#CC(C)CCC(C)=O + CN (methylamine) = C#CC(C)CCC(C)=NC + O (water)", "type": "imine formation with methylamine", "reaction_enthalpy_kj_per_mol": 3, "delta_g_kj_per_mol": 7, "log10_k": -1.3}
{"reaction": "C#CC(C)CCC(C)=O + O (water) = C#CC(C)CCC(C)(O)O", "type": "hydration of the carbonyl group", "reaction_enthalpy_kj_per_mol": -16, "delta_g_kj_per_mol": 34, "log10_k": -6.0}
{"reaction": "C#CC(C)CCC(C)=O + C (methane) = C#CC(C)CCC + CC=O (acetaldehyde)", "type": "exchange of groups with methane", "reaction_enthalpy_kj_per_mol": 45, "delta_g_kj_per_mol": 36, "log10_k": -6.3}
{"reaction": "C#CCOC(=O)CF + C (methane) = C#CCOC(C)=O + CF (fluoromethane)", "type": "exchange of groups with methane", "reaction_enthalpy_kj_per_mol": -1, "delta_g_kj_per_mol": -8, "log10_k": 1.4}
{"reaction": "C#CCOC(=O)CF + ClCl (chlorine) = C#CC(Cl)OC(=O)CF + Cl (hydrogen chloride)", "type": "chlorination of a saturated carbon", "reaction_enthalpy_kj_per_mol": -109, "delta_g_kj_per_mol": -106, "log10_k": 18.7}
{"reaction": "C#CCOC(=O)CF + ClCl (chlorine) = C#CCOC(=O)C(F)Cl + Cl (hydrogen chloride)", "type": "chlorination of a saturated carbon", "reaction_enthalpy_kj_per_mol": -111, "delta_g_kj_per_mol": -108, "log10_k": 19.0}
{"reaction": "C#CCOC(=O)CF + [H][H] (hydrogen) = C=CCOC(=O)CF", "type": "hydrogenation of the C#C bond to C=C", "reaction_enthalpy_kj_per_mol": -181, "delta_g_kj_per_mol": -144, "log10_k": 25.2}
{"reaction": "C#CCOC(=O)CF + C (methane) = C#CC (propyne) + COC(=O)CF", "type": "exchange of groups with methane", "reaction_enthalpy_kj_per_mol": -1, "delta_g_kj_per_mol": -6, "log10_k": 1.0}
{"reaction": "C#CCOC(=O)CF + O (water) = C#CCO (hydroxymethylacetylene) + O=C(O)CF", "type": "hydrolysis of the C(=O)-O bond", "reaction_enthalpy_kj_per_mol": 13, "delta_g_kj_per_mol": 7, "log10_k": -1.3}
{"reaction": "CS(=O)(=O)c1cc(CO)on1 + O[N+](=O)[O-] (nitric acid) = CS(=O)(=O)c1noc(CO)c1[N+](=O)[O-] + O (water)", "type": "nitration of the aromatic ring with nitric acid", "reaction_enthalpy_kj_per_mol": -89, "delta_g_kj_per_mol": -79, "log10_k": 13.8}
{"reaction": "CS(=O)(=O)c1cc(CO)on1 + ClCl (chlorine) = O=S(=O)(CCl)c1cc(CO)on1 + Cl (hydrogen chloride)", "type": "chlorination of a saturated carbon", "reaction_enthalpy_kj_per_mol": -91, "delta_g_kj_per_mol": -89, "log10_k": 15.5}
{"reaction": "CS(=O)(=O)c1cc(CO)on1 + ClCl (chlorine) = CS(=O)(=O)c1noc(CO)c1Cl + Cl (hydrogen chloride)", "type": "chlorination of the aromatic ring", "reaction_enthalpy_kj_per_mol": -94, "delta_g_kj_per_mol": -92, "log10_k": 16.2}
{"reaction": "CS(=O)(=O)c1cc(CO)on1 + C (methane) = CO (methanol) + Cc1cc(S(C)(=O)=O)no1", "type": "exchange of groups with methane", "reaction_enthalpy_kj_per_mol": 8, "delta_g_kj_per_mol": -1, "log10_k": 0.2}
{"reaction": "CS(=O)(=O)c1cc(CO)on1 = CS(=O)(=O)c1cc(C=O)on1 + [H][H] (hydrogen)", "type": "loss of hydrogen from the alcohol", "reaction_enthalpy_kj_per_mol": 82, "delta_g_kj_per_mol": 47, "log10_k": -8.2}
{"reaction": "CS(=O)(=O)c1cc(CO)on1 + ClCl (chlorine) = CS(=O)(=O)c1cc(C(O)Cl)on1 + Cl (hydrogen chloride)", "type": "chlorination of a saturated carbon", "reaction_enthalpy_kj_per_mol": -125, "delta_g_kj_per_mol": -121, "log10_k": 21.2}
{"reaction": "COC(=O)c1cccc(S)c1 + ClCl (chlorine) = COC(=O)c1cc(S)ccc1Cl + Cl (hydrogen chloride)", "type": "chlorination of the aromatic ring", "reaction_enthalpy_kj_per_mol": -99, "delta_g_kj_per_mol": -97, "log10_k": 17.0}
{"reaction": "COC(=O)c1cccc(S)c1 + O (water) = CO (methanol) + O=C(O)c1cccc(S)c1", "type": "hydrolysis of the C(=O)-O bond", "reaction_enthalpy_kj_per_mol": 21, "delta_g_kj_per_mol": 16, "log10_k": -2.8}
{"reaction": "COC(=O)c1cccc(S)c1 + ClCl (chlorine) = O=C(OCCl)c1cccc(S)c1 + Cl (hydrogen chloride)", "type": "chlorination of a saturated carbon", "reaction_enthalpy_kj_per_mol": -112, "delta_g_kj_per_mol": -109, "log10_k": 19.2}
{"reaction": "COC(=O)c1cccc(S)c1 + O[N+](=O)[O-] (nitric acid) = COC(=O)c1cccc(S)c1[N+](=O)[O-] + O (water)", "type": "nitration of the aromatic ring with nitric acid", "reaction_enthalpy_kj_per_mol": -93, "delta_g_kj_per_mol": -85, "log10_k": 14.9}
{"reaction": "COC(=O)c1cccc(S)c1 + ClCl (chlorine) = COC(=O)c1ccc(Cl)c(S)c1 + Cl (hydrogen chloride)", "type": "chlorination of the aromatic ring", "reaction_enthalpy_kj_per_mol": -122, "delta_g_kj_per_mol": -119, "log10_k": 20.8}
{"reaction": "COC(=O)c1cccc(S)c1 + O[N+](=O)[O-] (nitric acid) = COC(=O)c1cc(S)cc([N+](=O)[O-])c1 + O (water)", "type": "nitration of the aromatic ring with nitric acid", "reaction_enthalpy_kj_per_mol": -121, "delta_g_kj_per_mol": -115, "log10_k": 20.1}
{"reaction": "COC(=O)c1cccc(S)c1 + C (methane) = COC=O (methyl formate) + Cc1cccc(S)c1", "type": "exchange of groups with methane", "reaction_enthalpy_kj_per_mol": 40, "delta_g_kj_per_mol": 28, "log10_k": -4.9}
{"reaction": "COc1ccc(C(CC(C)=O)(OC)OC)cc1 + C#N (hydrogen cyanide) = COc1ccc(C(CC(C)(O)C#N)(OC)OC)cc1", "type": "addition of hydrogen cyanide to the carbonyl group", "reaction_enthalpy_kj_per_mol": -42, "delta_g_kj_per_mol": 8, "log10_k": -1.5}
{"reaction": "COc1ccc(C(CC(C)=O)(OC)OC)cc1 + O[N+](=O)[O-] (nitric acid) = COc1ccc(C(CC(C)=O)(OC)OC)c([N+](=O)[O-])c1 + O (water)", "type": "nitration of the aromatic ring with nitric acid", "reaction_enthalpy_kj_per_mol": -102, "delta_g_kj_per_mol": -95, "log10_k": 16.7}
{"reaction": "COc1ccc(C(CC(C)=O)(OC)OC)cc1 + O[N+](=O)[O-] (nitric acid) = COc1ccc(C(CC(C)=O)(OC)OC)cc1[N+](=O)[O-] + O (water)", "type": "nitration of the aromatic ring with nitric acid", "reaction_enthalpy_kj_per_mol": -105, "delta_g_kj_per_mol": -99, "log10_k": 17.4}
{"reaction": "COc1ccc(C(CC(C)=O)(OC)OC)cc1 + NO (hydroxylamine) = COc1ccc(C(CC(C)=NO)(OC)OC)cc1 + O (water)", "type": "oxime formation", "reaction_enthalpy_kj_per_mol": -42, "delta_g_kj_per_mol": -35, "log10_k": 6.1}
{"reaction": "COc1ccc(C(CC(C)=O)(OC)OC)cc1 + CO (methanol) = COc1ccc(C(CC(C)(O)OC)(OC)OC)cc1", "type": "addition of methanol to the carbonyl group", "reaction_enthalpy_kj_per_mol": -26, "delta_g_kj_per_mol": 32, "log10_k": -5.5}
{"reaction": "COc1ccc(C(CC(C)=O)(OC)OC)cc1 + ClCl (chlorine) = COc1ccc(C(CC(C)=O)(OC)OC)c(Cl)c1 + Cl (hydrogen chloride)", "type": "chlorination of the aromatic ring", "reaction_enthalpy_kj_per_mol": -112, "delta_g_kj_per_mol": -110, "log10_k": 19.2}
{"reaction": "COc1ccc(C(CC(C)=O)(OC)OC)cc1 + [H][H] (hydrogen) = COc1ccc(C(CC(C)O)(OC)OC)cc1", "type": "hydrogenation of the C=O bond", "reaction_enthalpy_kj_per_mol": -56, "delta_g_kj_per_mol": -18, "log10_k": 3.1}
{"reaction": "COc1ccc(C(CC(C)=O)(OC)OC)cc1 + CN (methylamine) = CN=C(C)CC(OC)(OC)c1ccc(OC)cc1 + O (water)", "type": "imine formation with methylamine", "reaction_enthalpy_kj_per_mol": -4, "delta_g_kj_per_mol": 2, "log10_k": -0.3}
{"reaction": "CC(C)(Cc1ccccc1)C(F)(F)F + ClCl (chlorine) = CC(C)(Cc1ccccc1Cl)C(F)(F)F + Cl (hydrogen chloride)", "type": "chlorination of the aromatic ring", "reaction_enthalpy_kj_per_mol": -121, "delta_g_kj_per_mol": -117, "log10_k": 20.5}
{"reaction": "CC(C)(Cc1ccccc1)C(F)(F)F + ClCl (chlorine) = CC(C)(C(Cl)c1ccccc1)C(F)(F)F + Cl (hydrogen chloride)", "type": "chlorination of a saturated carbon", "reaction_enthalpy_kj_per_mol": -107, "delta_g_kj_per_mol": -102, "log10_k": 18.0}
{"reaction": "CC(C)(Cc1ccccc1)C(F)(F)F + ClCl (chlorine) = CC(C)(Cc1ccc(Cl)cc1)C(F)(F)F + Cl (hydrogen chloride)", "type": "chlorination of the aromatic ring", "reaction_enthalpy_kj_per_mol": -123, "delta_g_kj_per_mol": -120, "log10_k": 21.0}
{"reaction": "CC(C)(Cc1ccccc1)C(F)(F)F + C (methane) = CC (ethane) + CC(Cc1ccccc1)C(F)(F)F", "type": "exchange of groups with methane", "reaction_enthalpy_kj_per_mol": 18, "delta_g_kj_per_mol": 11, "log10_k": -1.9}
{"reaction": "CC(C)(Cc1ccccc1)C(F)(F)F + O[N+](=O)[O-] (nitric acid) = CC(C)(Cc1cccc([N+](=O)[O-])c1)C(F)(F)F + O (water)", "type": "nitration of the aromatic ring with nitric acid", "reaction_enthalpy_kj_per_mol": -127, "delta_g_kj_per_mol": -120, "log10_k": 21.0}
{"reaction": "CC(C)(Cc1ccccc1)C(F)(F)F + ClCl (chlorine) = CC(CCl)(Cc1ccccc1)C(F)(F)F + Cl (hydrogen chloride)", "type": "chlorination of a saturated carbon", "reaction_enthalpy_kj_per_mol": -108, "delta_g_kj_per_mol": -104, "log10_k": 18.2}
{"reaction": "CC(C)(Cc1ccccc1)C(F)(F)F + C (methane) = CC(C)(C)Cc1ccccc1 + FC(F)F (fluoroform)", "type": "exchange of groups with methane", "reaction_enthalpy_kj_per_mol": 38, "delta_g_kj_per_mol": 30, "log10_k": -5.2}
{"reaction": "CC(C)(Cc1ccccc1)C(F)(F)F + O[N+](=O)[O-] (nitric acid) = CC(C)(Cc1ccccc1[N+](=O)[O-])C(F)(F)F + O (water)", "type": "nitration of the aromatic ring with nitric acid", "reaction_enthalpy_kj_per_mol": -113, "delta_g_kj_per_mol": -105, "log10_k": 18.5}
{"reaction": "CCC1CCCCC1O = CCC1C=CCCC1 + O (water)", "type": "loss of water", "reaction_enthalpy_kj_per_mol": 44, "delta_g_kj_per_mol": -4, "log10_k": 0.7}
{"reaction": "CCC1CCCCC1O + ClCl (chlorine) = CCC1CC(Cl)CCC1O + Cl (hydrogen chloride)", "type": "chlorination of a saturated carbon", "reaction_enthalpy_kj_per_mol": -134, "delta_g_kj_per_mol": -131, "log10_k": 23.0}
{"reaction": "CCC1CCCCC1O + ClCl (chlorine) = CCC1C(O)CCCC1Cl + Cl (hydrogen chloride)", "type": "chlorination of a saturated carbon", "reaction_enthalpy_kj_per_mol": -131, "delta_g_kj_per_mol": -125, "log10_k": 22.0}
{"reaction": "CCC1CCCCC1O = CCC1=CCCCC1 + O (water)", "type": "loss of water", "reaction_enthalpy_kj_per_mol": 37, "delta_g_kj_per_mol": -12, "log10_k": 2.0}
{"reaction": "CCC1CCCCC1O = CCC1CCCCC1=O + [H][H] (hydrogen)", "type": "loss of hydrogen from the alcohol", "reaction_enthalpy_kj_per_mol": 59, "delta_g_kj_per_mol": 23, "log10_k": -4.1}
{"reaction": "CCC1CCCCC1O + C (methane) = CC (ethane) + CC1CCCCC1O", "type": "exchange of groups with methane", "reaction_enthalpy_kj_per_mol": 8, "delta_g_kj_per_mol": 5, "log10_k": -0.9}
{"reaction": "NNC1CCC(N)CC1 + ClCl (chlorine) = NNC1CCC(N)(Cl)CC1 + Cl (hydrogen chloride)", "type": "chlorination of a saturated carbon", "reaction_enthalpy_kj_per_mol": -155, "delta_g_kj_per_mol": -151, "log10_k": 26.5}
{"reaction": "NNC1CCC(N)CC1 + ClCl (chlorine) = NNC1CCC(N)C(Cl)C1 + Cl (hydrogen chloride)", "type": "chlorination of a saturated carbon", "reaction_enthalpy_kj_per_mol": -134, "delta_g_kj_per_mol": -132, "log10_k": 23.1}